# Reaction energies, computed (gas phase, 298.15 K, ±0.03 eV)

reaction: heat of reaction (eV); ΔG (eV)
C=CCC(=O)C(O)CCCN → C=CCC(=O)C=CCCN + O (water): 0.407; -0.154
C=CCC(O)(C#N)C=CCCN → C=CCC(=O)C=CCCN + C#N (hydrogen cyanide): 0.416; -0.080
C=CCC(C=CCCN)=NO + O (water) → C=CCC(=O)C=CCCN + NO (hydroxylamine): 0.521; 0.443
C=CCC(=O)C(Br)CCCN → C=CCC(=O)C=CCCN + Br (hydrogen bromide): 0.595; 0.115
C=CCC(=O)C=C + CCCN → C=CCC(=O)C=CCCN + C (methane): -0.281; -0.175
NCCC=CC(=O)CCCCl → C=CCC(=O)C=CCCN + Cl (hydrogen chloride): 0.718; 0.239
C=CCC(O)C=CCCN → C=CCC(=O)C=CCCN + [H][H] (hydrogen): 0.581; 0.182
NCCC=CC(=O)CCCO → C=CCC(=O)C=CCCN + O (water): 0.419; -0.104
BrCCC1CCN(C2CC2)CC1 → C=CC1CCN(C2CC2)CC1 + Br (hydrogen bromide): 0.720; 0.253
OCCC1CCN(C2CC2)CC1 → C=CC1CCN(C2CC2)CC1 + O (water): 0.326; -0.150
CCC1CCN(C2CC2)CC1 → C=CC1CCN(C2CC2)CC1 + [H][H] (hydrogen): 1.081; 0.693
CC(Cl)C1CCN(C2CC2)CC1 → C=CC1CCN(C2CC2)CC1 + Cl (hydrogen chloride): 0.754; 0.275
C1=CCC(C2CCN(C3CC3)CC2)CC1 → C=CC1CCN(C2CC2)CC1 + C=CC=C (1,3-butadiene): 1.652; 0.993
C=C (ethylene) + CC1CCN(C2CC2)CC1 → C=CC1CCN(C2CC2)CC1 + C (methane): -0.208; -0.179
ClCCC1CCN(C2CC2)CC1 → C=CC1CCN(C2CC2)CC1 + Cl (hydrogen chloride): 0.580; 0.119
C=CC1CCN(CCC)CC1 → C=CC1CCN(C2CC2)CC1 + [H][H] (hydrogen): 1.467; 1.120
CCSSCS(C)(=O)=O + CF (fluoromethane) → CS(=O)(=O)CSSCCF + C (methane): -0.137; -0.087
CS(=O)(=O)C(Cl)SSCCF + Cl (hydrogen chloride) → CS(=O)(=O)CSSCCF + ClCl (chlorine): 1.072; 1.037
CCF + CSSCS(C)(=O)=O → CS(=O)(=O)CSSCCF + C (methane): -0.035; 0.062
CS(=O)(=O)CSSC(Cl)CF + Cl (hydrogen chloride) → CS(=O)(=O)CSSCCF + ClCl (chlorine): 1.215; 1.171
CS(=O)(=O)CS + FCCS → CS(=O)(=O)CSSCCF + [H][H] (hydrogen): 0.300; 0.472
FC(F)(F)OC1CC2(NCCCl)CCCC2O1 + Cl (hydrogen chloride) → CCNC12CCCC1OC(OC(F)(F)F)C2 + ClCl (chlorine): 1.068; 1.046
CC(Cl)NC12CCCC1OC(OC(F)(F)F)C2 + Cl (hydrogen chloride) → CCNC12CCCC1OC(OC(F)(F)F)C2 + ClCl (chlorine): 1.537; 1.484
CC (ethane) + CNC12CCCC1OC(OC(F)(F)F)C2 → CCNC12CCCC1OC(OC(F)(F)F)C2 + C (methane): -0.206; -0.163
C=COCc1ccc(Cl)cc1Cl + Cl (hydrogen chloride) → C=COCc1ccc(Cl)cc1 + ClCl (chlorine): 1.285; 1.249
CCOCc1ccc(Cl)cc1 → C=COCc1ccc(Cl)cc1 + [H][H] (hydrogen): 1.191; 0.821
C=COCc1ccc(Cl)cc1[N+](=O)[O-] + O (water) → C=COCc1ccc(Cl)cc1 + O[N+](=O)[O-] (nitric acid): 1.205; 1.111
C=COCc1ccc(Cl)c([N+](=O)[O-])c1 + O (water) → C=COCc1ccc(Cl)cc1 + O[N+](=O)[O-] (nitric acid): 1.010; 0.926
CC(O)OCc1ccc(Cl)cc1 → C=COCc1ccc(Cl)cc1 + O (water): 0.749; 0.250
C=COCc1ccc(Cl)c(Cl)c1 + Cl (hydrogen chloride) → C=COCc1ccc(Cl)cc1 + ClCl (chlorine): 1.180; 1.130
Clc1ccc(COCCBr)cc1 → C=COCc1ccc(Cl)cc1 + Br (hydrogen bromide): 0.569; 0.082
Clc1ccc(COC(Br)CBr)cc1 → C=COCc1ccc(Cl)cc1 + BrBr (bromine): 1.236; 0.724
CC(=O)NCO + CC(=O)NCOC(C)=O → CC(=O)NCOC(=O)C(O)NC(C)=O + C (methane): -0.090; 0.085
CC(=O)NC(O)C(=O)O + CC(=O)NCO → CC(=O)NCOC(=O)C(O)NC(C)=O + O (water): 0.009; 0.073
CC(=O)NCOC(=O)C(O)(Cl)NC(C)=O + Cl (hydrogen chloride) → CC(=O)NCOC(=O)C(O)NC(C)=O + ClCl (chlorine): 1.304; 1.279
CC(=O)NCOC(=O)C(N)O + CC(=O)O (acetic acid) → CC(=O)NCOC(=O)C(O)NC(C)=O + O (water): -0.211; -0.106
CC(=O)NCOC(=O)C(=O)NC(C)=O + [H][H] (hydrogen) → CC(=O)NCOC(=O)C(O)NC(C)=O: -0.743; -0.381
CC(=O)NC(O)C(=O)OCNC(=O)CCl + Cl (hydrogen chloride) → CC(=O)NCOC(=O)C(O)NC(C)=O + ClCl (chlorine): 0.936; 0.884
CC(=O)NC(O)C(=O)OCN + CC(=O)O (acetic acid) → CC(=O)NCOC(=O)C(O)NC(C)=O + O (water): -0.149; -0.042